Calculated electron affinities of radicals (isolated molecules, 298.15 K, from a machine-learned potential, ±0.4 kcal/mol):

radical: anion | electron affinity (kcal/mol)
CSCN[CH]C=O: CSCN[CH-]C=O | 33.4
CSCNC[NH]: CSCNC[NH-] | 28.1